## Computed conformers (isolated molecules, atoms numbered as in the SMILES, hydrogens last, from a machine-learned potential, ±0.1 kcal/mol)

### C#CN1[C@@H](S(C)(=O)=O)[C@@H](CCO)[C@H](CN)C[C@@]1(N)[C@H](F)CO

{"conformer": "1", "shape": "N3-C4-S5-C6 -57°; C4-C9-C10-C11 -59°; C9-C10-C11-O12 66°; C10-C11-O12-H33 42°; C9-C13-C14-N15 -52°; hydrogen bond O12-H···O8 1.99 Å; hydrogen bond N18-H···N15 2.18 Å", "relative_energy_kcal_per_mol": 0.00}
{"conformer": "2", "shape": "N3-C4-S5-C6 -45°; C4-C9-C10-C11 -132°; C9-C10-C11-O12 68°; C10-C11-O12-H33 -62°; C9-C13-C14-N15 -67°; hydrogen bond N18-H···N15 2.24 Å", "relative_energy_kcal_per_mol": 3.24}
{"conformer": "3", "shape": "N3-C4-S5-C6 -40°; C4-C9-C10-C11 93°; C9-C10-C11-O12 82°; C10-C11-O12-H33 179°; C9-C13-C14-N15 165°", "relative_energy_kcal_per_mol": 3.28}
{"conformer": "4", "shape": "N3-C4-S5-C6 37°; C4-C9-C10-C11 -93°; C9-C10-C11-O12 -43°; C10-C11-O12-H33 88°; C9-C13-C14-N15 -167°; hydrogen bond O12-H···O7 2.10 Å; hydrogen bond N18-H···N15 2.22 Å", "relative_energy_kcal_per_mol": 5.58}
{"conformer": "5", "shape": "N3-C4-S5-C6 -131°; C4-C9-C10-C11 -77°; C9-C10-C11-O12 67°; C10-C11-O12-H33 -177°; C9-C13-C14-N15 168°", "relative_energy_kcal_per_mol": 5.65}

### C#CN1[C@@H](S(C)(=O)=O)[C@@H](CCO)[C@H](CN)C[C@]1(N)[C@@H](F)CO

{"conformer": "1", "shape": "N3-C4-S5-C6 -65°; C4-C9-C10-C11 52°; C9-C10-C11-O12 67°; C10-C11-O12-H33 167°; C9-C13-C14-N15 -65°; hydrogen bond N18-H···O12 2.23 Å; hydrogen bond O22-H···N18 2.00 Å", "relative_energy_kcal_per_mol": 0.00}
{"conformer": "2", "shape": "N3-C4-S5-C6 -41°; C4-C9-C10-C11 -167°; C9-C10-C11-O12 57°; C10-C11-O12-H33 172°; C9-C13-C14-N15 172°; hydrogen bond O22-H···N18 2.03 Å", "relative_energy_kcal_per_mol": 0.10}
{"conformer": "3", "shape": "N3-C4-S5-C6 -71°; C4-C9-C10-C11 -145°; C9-C10-C11-O12 51°; C10-C11-O12-H33 171°; C9-C13-C14-N15 -56°", "relative_energy_kcal_per_mol": 3.50}
{"conformer": "4", "shape": "N3-C4-S5-C6 -65°; C4-C9-C10-C11 -99°; C9-C10-C11-O12 -173°; C10-C11-O12-H33 57°; C9-C13-C14-N15 59°; hydrogen bond O22-H···N18 2.02 Å", "relative_energy_kcal_per_mol": 4.76}
{"conformer": "5", "shape": "N3-C4-S5-C6 98°; C4-C9-C10-C11 -130°; C9-C10-C11-O12 61°; C10-C11-O12-H33 179°; C9-C13-C14-N15 179°", "relative_energy_kcal_per_mol": 6.30}

### C#CN1[C@@H](S(C)(=O)=O)[C@@H](CCO)[C@H](CN)C[C@]1(N)[C@H](F)CO

{"conformer": "1", "shape": "N3-C4-S5-C6 -38°; C4-C9-C10-C11 -76°; C9-C10-C11-O12 -56°; C10-C11-O12-H33 -28°; C9-C13-C14-N15 -44°; hydrogen bond N18-H···O8 2.11 Å", "relative_energy_kcal_per_mol": 0.00}
{"conformer": "2", "shape": "N3-C4-S5-C6 -144°; C4-C9-C10-C11 -65°; C9-C10-C11-O12 170°; C10-C11-O12-H33 61°; C9-C13-C14-N15 -51°; hydrogen bond N18-H···O7 2.30 Å; hydrogen bond O22-H···N18 1.94 Å", "relative_energy_kcal_per_mol": 0.23}
{"conformer": "3", "shape": "N3-C4-S5-C6 -34°; C4-C9-C10-C11 -137°; C9-C10-C11-O12 66°; C10-C11-O12-H33 -88°; C9-C13-C14-N15 177°; hydrogen bond N18-H···O8 2.21 Å", "relative_energy_kcal_per_mol": 4.62}
{"conformer": "4", "shape": "N3-C4-S5-C6 -35°; C4-C9-C10-C11 -135°; C9-C10-C11-O12 179°; C10-C11-O12-H33 57°; C9-C13-C14-N15 177°; hydrogen bond N18-H···O8 2.13 Å", "relative_energy_kcal_per_mol": 4.88}
{"conformer": "5", "shape": "N3-C4-S5-C6 -47°; C4-C9-C10-C11 -140°; C9-C10-C11-O12 176°; C10-C11-O12-H33 51°; C9-C13-C14-N15 85°; hydrogen bond N18-H···O7 2.12 Å", "relative_energy_kcal_per_mol": 5.76}

### CO[C@@](O)(CCN)OC(F)(F)F

{"conformer": "1", "shape": "C1-O2-C3-O4 175°; O2-C3-O4-H16 96°; O2-C3-C5-C6 -62°; C3-C5-C6-N7 -66°; C5-C6-N7-H21 -76°; hydrogen bond O4-H···N7 1.83 Å", "relative_energy_kcal_per_mol": 0.00}
{"conformer": "2", "shape": "C1-O2-C3-O4 180°; O2-C3-O4-H16 -30°; O2-C3-C5-C6 -171°; C3-C5-C6-N7 80°; C5-C6-N7-H21 -67°; hydrogen bond N7-H···O4 2.24 Å", "relative_energy_kcal_per_mol": 1.46}
{"conformer": "3", "shape": "C1-O2-C3-O4 170°; O2-C3-O4-H16 -32°; O2-C3-C5-C6 -59°; C3-C5-C6-N7 72°; C5-C6-N7-H21 61°", "relative_energy_kcal_per_mol": 2.07}
{"conformer": "4", "shape": "C1-O2-C3-O4 -170°; O2-C3-O4-H16 -38°; O2-C3-C5-C6 -173°; C3-C5-C6-N7 -77°; C5-C6-N7-H21 56°", "relative_energy_kcal_per_mol": 2.16}
{"conformer": "5", "shape": "C1-O2-C3-O4 -63°; O2-C3-O4-H16 -53°; O2-C3-C5-C6 171°; C3-C5-C6-N7 177°; C5-C6-N7-H21 -71°", "relative_energy_kcal_per_mol": 2.83}